Conformers, computed (gas phase, atoms numbered as in the SMILES, hydrogens last, ±0.4 kJ/mol):

COC(=O)c1ccc([Si](C)(C)C)[nH]1:

conformer: shape, energy above the lowest (kJ/mol)
1: C1-O2-C3-O4 0°; O2-C3-C5-C6 0°; C7-C8-Si9-C10 -1°, 0.0
2: C1-O2-C3-O4 0°; O2-C3-C5-C6 0°; C7-C8-Si9-C10 82°, 0.2
3: C1-O2-C3-O4 0°; O2-C3-C5-C6 180°; C7-C8-Si9-C10 71°, 5.1

O=C(N[C@@H]1Oc2[nH]nnc2[C@H]1F)[C@@H]1CCCCS1:

1: O1-C2-N3-C4 9°; C2-N3-C4-O5 67°; O1-C2-C13-C14 -6°; C2 on C13 equatorial, 0.0
2: O1-C2-N3-C4 -2°; C2-N3-C4-O5 -152°; O1-C2-C13-C14 -33°; C2 on C13 axial, 0.3
3: O1-C2-N3-C4 -4°; C2-N3-C4-O5 -87°; O1-C2-C13-C14 -12°; C2 on C13 equatorial, 0.5
4: O1-C2-N3-C4 0°; C2-N3-C4-O5 -163°; O1-C2-C13-C14 -16°; C2 on C13 equatorial, 8.9
5: O1-C2-N3-C4 -2°; C2-N3-C4-O5 -164°; O1-C2-C13-C14 -88°; C2 on C13 equatorial, 9.0

NC(=O)[C@@H]1C(=O)NC(=O)[C@@H]1Cl:

1: H12-N1-C2-O3 175°; N1-C2-C4-C5 -11°; hydrogen bond N1-H···O6 2.03 Å, 0.0
2: H12-N1-C2-O3 -176°; N1-C2-C4-C5 -122°, 12.5

CN[C@@H]1CC[C@H]2[C@@H]1[C@@H]([C@H](O)n1ncnn1)CO[C@H]2P(C)C:

1: C1-N2-C3-C4 -68°; C7-C8-C9-O10 -46°; C8-C9-O10-H35 -19°; C8-C9-N11-N12 58°; O17-C18-P19-C20 42°; C5 on C6 axial; C3 on C7 equatorial; C9 on C8 axial; P19 on C18 equatorial; hydrogen bond O10-H···N2 1.75 Å, 0.0
2: C1-N2-C3-C4 -53°; C7-C8-C9-O10 77°; C8-C9-O10-H35 -44°; C8-C9-N11-N12 -88°; O17-C18-P19-C20 -171°; hydrogen bond N2-H···N15 2.18 Å; hydrogen bond O10-H···N2 1.70 Å, 14.4
3: C1-N2-C3-C4 -56°; C7-C8-C9-O10 75°; C8-C9-O10-H35 -45°; C8-C9-N11-N12 79°; O17-C18-P19-C20 -170°; hydrogen bond N2-H···N12 2.19 Å; hydrogen bond O10-H···N2 1.71 Å, 15.1
4: C1-N2-C3-C4 -68°; C7-C8-C9-O10 -46°; C8-C9-O10-H35 -20°; C8-C9-N11-N12 57°; O17-C18-P19-C20 166°; C5 on C6 axial; C3 on C7 equatorial; C9 on C8 axial; P19 on C18 equatorial; hydrogen bond O10-H···N2 1.75 Å, 16.5